Proton affinities of CP(C)c1nnc(CC(=O)c2cnc3c(n2)CC3)[nH]1, calculated (gas phase, 298.15 K, ±3 kJ/mol):

ion formed                                 atom  proton affinity (kJ/mol)
CP(C)c1[nH]c(CC(=O)c2cnc3c(n2)CC3)n[nH+]1  N     990
CP(C)c1n[nH+]c(CC(=O)c2cnc3c(n2)CC3)[nH]1  N     983
CP(C)c1nnc(CC(=O)c2cnc3c([nH+]2)CC3)[nH]1  N     948
C[PH+](C)c1nnc(CC(=O)c2cnc3c(n2)CC3)[nH]1  P     945
CP(C)c1nnc(CC(=O)c2c[nH+]c3c(n2)CC3)[nH]1  N     903